A relaxed molecule, computed positions (Å). Atoms in no particular order

| atom | x (Å) | y (Å) | z (Å) |
| --- | --- | --- | --- |
| H1 | 0.070 | 1.317 | -1.508 |
| F2 | 1.480 | -1.887 | 1.247 |
| N3 | -1.209 | 1.118 | 0.213 |
| H4 | 1.489 | -0.571 | -0.935 |
| H5 | -0.905 | -0.151 | -1.413 |
| H6 | -0.740 | 1.876 | 0.691 |
| C7 | 0.819 | -0.153 | -0.184 |
| H8 | -2.050 | 1.496 | -0.194 |
| C9 | -0.341 | 0.570 | -0.823 |
| F10 | 1.542 | 0.754 | 0.579 |
| F11 | -0.304 | -2.180 | 0.016 |
| C12 | 0.386 | -1.266 | 0.746 |
| H13 | -0.237 | -0.924 | 1.567 |

Bonds of each atom but hydrogen, with their lengths:
F2: C12 1.354
N3: H6 1.011, H8 1.008, C9 1.458
C7: H4 1.090, C9 1.509, F10 1.388, C12 1.514
C9: H1 1.094, N3 1.458, H5 1.089, C7 1.509
F10: C7 1.388
F11: C12 1.358
C12: F2 1.354, C7 1.514, F11 1.358, H13 1.086

SMILES: NC[C@@H](F)C(F)F

Atoms in the order of the SMILES: N3, C9, C7, F10, C12, F2, F11